# Enthalpies of homolysis of N#CCC(C=O)COC(F)(F)F, calculated (isolated molecules, 298.15 K, ±0.5 kcal/mol)

| bond | radicals formed | enthalpy of homolysis (kcal/mol) |
| --- | --- | --- |
| C-F | N#CCC(C=O)CO[C](F)F + fluorine atom ([F]) | 128.3 |
| C-C | [C]#N + [CH2]C(C=O)COC(F)(F)F | 120.4 |
| C-O | N#CCC(C=O)C[O] + F[C](F)F | 104.6 |
| C-H | N#CCC([CH]OC(F)(F)F)C=O + hydrogen atom ([H]) | 99.5 |
| C-O | [CH2]C(C=O)CC#N + [O]C(F)(F)F | 98.0 |
| C-H | N#C[CH]C(C=O)COC(F)(F)F + hydrogen atom ([H]) | 94.6 |
| C-H | N#CC[C](C=O)COC(F)(F)F + hydrogen atom ([H]) | 91.7 |
| C-H | N#CCC([C]=O)COC(F)(F)F + hydrogen atom ([H]) | 90.4 |
| C-C | N#CC[CH]COC(F)(F)F + formyl radical ([CH]=O) | 83.5 |
| C-C | N#CC[CH]C=O + [CH2]OC(F)(F)F | 81.8 |
| C-C | [CH2]C#N + O=C[CH]COC(F)(F)F | 74.3 |